# Computed conformers (isolated molecules, atoms numbered as in the SMILES, hydrogens last, ±0.4 kJ/mol)

## COC(=O)[C@@H](O[C@@H](O)c1ncnnc1OC)OC(F)(F)F

conformer	shape	energy above the lowest (kJ/mol)
1	C1-O2-C3-O4 2°; O2-C3-C5-O6 80°; C3-C5-O6-C7 -166°; C5-O6-C7-O8 67°; O6-C7-O8-H27 85°; hydrogen bond O8-H···N10 2.14 Å	0.0
2	C1-O2-C3-O4 1°; O2-C3-C5-O6 47°; C3-C5-O6-C7 -162°; C5-O6-C7-O8 65°; O6-C7-O8-H27 88°; hydrogen bond O8-H···N10 2.13 Å	5.0
3	C1-O2-C3-O4 0°; O2-C3-C5-O6 -82°; C3-C5-O6-C7 -163°; C5-O6-C7-O8 64°; O6-C7-O8-H27 66°	6.4
4	C1-O2-C3-O4 -1°; O2-C3-C5-O6 -169°; C3-C5-O6-C7 -103°; C5-O6-C7-O8 57°; O6-C7-O8-H27 56°	6.8
5	C1-O2-C3-O4 1°; O2-C3-C5-O6 69°; C3-C5-O6-C7 -164°; C5-O6-C7-O8 65°; O6-C7-O8-H27 65°	6.8

## COC(=O)[C@@H](O[C@H](O)c1ncnnc1OC)OC(F)(F)F

conformer	shape	energy above the lowest (kJ/mol)
1	C1-O2-C3-O4 6°; O2-C3-C5-O6 81°; C3-C5-O6-C7 49°; C5-O6-C7-O8 -87°; O6-C7-O8-H27 -86°; hydrogen bond O8-H···N10 2.13 Å	0.0
2	C1-O2-C3-O4 -6°; O2-C3-C5-O6 -88°; C3-C5-O6-C7 54°; C5-O6-C7-O8 -85°; O6-C7-O8-H27 -84°; hydrogen bond O8-H···N10 2.15 Å	0.5
3	C1-O2-C3-O4 3°; O2-C3-C5-O6 76°; C3-C5-O6-C7 -101°; C5-O6-C7-O8 -64°; O6-C7-O8-H27 -82°; hydrogen bond O8-H···N10 2.17 Å	10.0
4	C1-O2-C3-O4 -3°; O2-C3-C5-O6 -174°; C3-C5-O6-C7 -145°; C5-O6-C7-O8 52°; O6-C7-O8-H27 -109°; hydrogen bond O8-H···N10 2.02 Å	14.0
5	C1-O2-C3-O4 1°; O2-C3-C5-O6 69°; C3-C5-O6-C7 -156°; C5-O6-C7-O8 -156°; O6-C7-O8-H27 -67°	18.8

## O=CCO/C=C/C(F)(F)F

conformer	shape	energy above the lowest (kJ/mol)
1	O1-C2-C3-O4 179°; C2-C3-O4-C5 180°; C3-O4-C5-C6 0°; C5-C6-C7-F8 0°	0.0
2	O1-C2-C3-O4 -164°; C2-C3-O4-C5 72°; C3-O4-C5-C6 0°; C5-C6-C7-F8 120°	0.8
3	O1-C2-C3-O4 1°; C2-C3-O4-C5 -77°; C3-O4-C5-C6 1°; C5-C6-C7-F8 1°	5.4
4	O1-C2-C3-O4 0°; C2-C3-O4-C5 179°; C3-O4-C5-C6 0°; C5-C6-C7-F8 121°	6.4

## O=CCO/C=C\C(F)(F)F

conformer	shape	energy above the lowest (kJ/mol)
1	O1-C2-C3-O4 8°; C2-C3-O4-C5 -69°; C3-O4-C5-C6 -179°; C5-C6-C7-F8 3°	0.0
2	O1-C2-C3-O4 -164°; C2-C3-O4-C5 78°; C3-O4-C5-C6 -168°; C5-C6-C7-F8 13°	0.6
3	O1-C2-C3-O4 2°; C2-C3-O4-C5 68°; C3-O4-C5-C6 23°; C5-C6-C7-F8 173°	5.1
4	O1-C2-C3-O4 0°; C2-C3-O4-C5 -179°; C3-O4-C5-C6 0°; C5-C6-C7-F8 61°	8.2